## Geometry of N#Cc1cccc(C(=O)[C@@H]2CCC[C@@H]3CN[C@@H](C#CN)[C@@H]32)n1, C17H18N4O, computed (isolated molecules, Å, at the energy minimum)

40
N#Cc1cccc(C(=O)[C@@H]2CCC[C@@H]3CN[C@@H](C#CN)[C@@H]32)n1 C17H18N4O
C 0.013 -2.120 1.888
N -4.188 0.939 -3.113
C -1.570 1.256 0.774
H 1.659 -4.172 -0.356
H -0.059 -0.351 -1.087
H -1.441 -1.437 0.456
H 0.900 -1.736 2.394
H 2.328 -2.867 0.609
H 1.029 4.124 -1.349
H 0.189 -2.666 -1.546
C -2.931 1.745 -0.983
C 1.771 -0.146 0.014
C -3.625 1.276 -2.159
C -0.493 -1.095 0.881
C -1.599 2.576 1.225
H 2.052 -0.320 1.057
H -2.376 4.538 0.823
C -3.026 3.085 -0.621
H 3.286 -0.038 -1.377
C 1.412 -3.229 0.135
H -1.036 2.838 2.107
H 1.757 -1.252 -2.678
C 0.342 -3.437 1.197
C 0.966 -2.221 -0.921
N 2.795 -0.755 -0.864
H -0.563 -3.845 0.735
N 1.249 3.826 -0.411
H 0.678 -4.169 1.933
C -2.338 3.504 0.512
O -0.346 0.527 2.642
C -0.762 0.239 1.539
C 1.476 2.490 -0.308
H -3.617 3.765 -1.215
C 2.133 -1.715 -1.758
C 0.465 -0.908 -0.308
C 1.619 1.299 -0.161
H 2.825 -2.512 -2.033
N -2.220 0.835 -0.311
H -0.742 -2.262 2.662
H 1.989 4.389 -0.023

Rotational constants (GHz): 0.405, 0.218, 0.200